Calculated conformers of COc1ccc(S/C=N/[C@H]2CCO[C@H]3CCCS[C@@H]3C2)s1 (gas phase, atoms numbered as in the SMILES, hydrogens last, machine-learned potential, ±0.4 kJ/mol)

conformer	shape	ΔE (kJ/mol)
1	C1-O2-C3-C4 -1°; C5-C6-S7-C8 88°; C6-S7-C8-N9 -173°; C8-N9-C10-C11 -135°; O13 on C14 equatorial; C20 on C19 equatorial	0.0
2	C1-O2-C3-C4 -176°; C5-C6-S7-C8 -94°; C6-S7-C8-N9 178°; C8-N9-C10-C11 111°; O13 on C14 equatorial; C20 on C19 equatorial	2.5
3	C1-O2-C3-C4 -1°; C5-C6-S7-C8 -99°; C6-S7-C8-N9 -175°; C8-N9-C10-C11 39°; O13 on C14 equatorial; C20 on C19 equatorial	4.9
4	C1-O2-C3-C4 -1°; C5-C6-S7-C8 100°; C6-S7-C8-N9 0°; C8-N9-C10-C11 129°; O13 on C14 equatorial; C20 on C19 equatorial	5.1
5	C1-O2-C3-C4 -180°; C5-C6-S7-C8 -99°; C6-S7-C8-N9 -175°; C8-N9-C10-C11 127°	7.6